## Computed geometry (gas phase, Å, at the energy minimum)

34
C13H11ClF3N5O
H -0.38 -0.56 -0.62
C -0.87 1.20 0.50
C 1.74 3.13 -1.31
C -2.14 1.44 -0.20
Cl 0.90 0.12 2.78
C 0.85 -0.59 1.10
F -1.22 2.02 -4.27
C -1.61 -1.18 1.04
H 1.66 -0.08 0.58
C 0.59 2.32 -1.38
C 1.07 -2.04 1.16
H -2.58 -0.88 0.63
C -0.57 2.70 -3.35
F -1.40 3.55 -2.76
H 2.72 -4.74 1.42
C 0.06 -2.96 1.00
N 1.14 2.69 0.68
N 0.68 -4.18 1.10
H -1.63 -2.89 -0.29
H -2.02 -3.27 1.38
H 1.24 2.64 1.68
H -1.64 -1.01 2.12
O -0.06 1.79 -2.48
C 0.22 2.06 -0.08
N -3.15 1.59 -0.73
C -1.37 -2.66 0.75
F 0.38 3.41 -3.94
N 2.07 3.34 -0.04
C -0.51 -0.30 0.44
H -1.02 1.48 1.54
N 2.28 -2.66 1.35
C 2.01 -3.94 1.30
H 2.31 3.55 -2.11
H 0.24 -5.08 1.03
SMILES: N#C[C@H](c1[nH]ncc1OC(F)(F)F)[C@@H]1CCc2[nH]cnc2[C@@H]1Cl

24
C8H11BN2O2
C -0.30 0.20 0.23
H -3.62 0.80 -3.07
N 0.73 -0.20 1.11
C -2.46 0.94 -1.41
C 2.01 -0.65 0.51
H 2.30 0.78 2.22
H 1.90 1.56 0.61
O 2.07 -2.31 2.40
C -0.78 -0.67 -0.74
H -2.45 2.77 -0.30
H -3.70 2.27 -2.31
H -0.32 -1.64 -0.86
H 4.08 -3.16 1.34
H -2.21 -1.00 -2.30
O 3.78 -2.44 0.78
C -1.85 -0.31 -1.55
B 2.65 -1.86 1.26
C -0.91 1.44 0.38
C -1.98 1.81 -0.43
H 2.07 -0.56 -0.57
C 1.89 0.66 1.23
H -0.56 2.13 1.14
N -3.58 1.28 -2.19
H 1.25 -1.82 2.54
SMILES: Nc1ccc(N2C[C@H]2B(O)O)cc1

23
C8H10O5
O 0.55 -0.02 -1.30
C 1.20 2.49 -2.16
H -3.39 0.86 0.60
C -2.49 1.09 1.16
H 1.48 3.47 -2.51
C 0.91 0.87 -0.27
H 0.11 -1.91 -1.81
H 0.87 1.76 -2.88
O -1.41 0.88 0.24
H 1.60 2.94 -0.14
H 0.78 -1.32 1.15
C 0.38 -1.30 -0.96
H -2.38 0.43 2.01
C 0.27 -3.30 0.36
H 0.24 -4.67 1.62
H -2.49 2.13 1.50
C 0.51 -1.86 0.25
C 1.27 2.20 -0.86
O 0.42 -3.72 1.63
C -0.20 1.09 0.75
H 1.77 0.47 0.29
O 0.02 1.45 1.88
O -0.04 -4.05 -0.54
SMILES: C=C[C@H](O/C=C/C(=O)O)C(=O)OC

38
C11H14ClF3N2O6S
H 0.19 -1.62 2.15
O -1.89 -1.05 2.68
C -2.36 0.23 2.59
S -1.07 1.54 2.52
C -0.12 -2.30 0.28
C -4.43 0.83 1.65
O -1.00 1.84 -0.14
C 3.29 1.23 -1.29
C 0.82 0.79 0.56
C 0.96 0.99 -0.86
C 0.53 -2.62 -1.04
H -1.55 2.38 -2.26
H -0.23 -3.05 -1.68
H 2.29 -1.33 0.11
N 0.68 -1.85 1.30
F -4.39 2.08 2.12
F -5.06 0.85 0.49
O -0.65 2.05 -2.39
C 1.91 -1.17 1.11
H -1.87 -1.49 1.80
H 4.11 0.74 -1.81
F -5.14 0.11 2.51
C -0.19 1.64 -1.20
H 0.89 -0.01 -3.28
N 2.05 0.53 -1.62
O -1.32 -2.45 0.46
H 3.46 1.18 -0.22
H 0.95 -1.73 -1.49
O 1.75 0.22 1.38
Cl 3.14 -1.72 2.25
C -0.37 1.30 0.97
H 1.34 -3.34 -0.89
O -3.20 0.32 1.44
H 2.64 0.04 -3.55
H 3.26 2.28 -1.60
H -2.91 0.47 3.49
H 1.71 1.55 -3.47
C 1.80 0.54 -3.06
SMILES: CC(=O)N[C@H](Cl)Oc1c(S[C@H](O)OC(F)(F)F)oc(O)c1N(C)C

38
C11H14ClF3N2O6S
C 0.61 -0.69 2.84
H 0.37 3.09 3.05
H 3.22 -0.37 2.12
N 1.17 0.04 1.71
H 2.89 1.06 1.11
O -1.37 -2.69 -2.99
H -0.41 -0.99 2.61
C 1.10 -1.99 0.21
H -1.01 -2.13 -5.36
C -0.20 2.07 -0.72
H 1.19 -1.58 3.10
C 2.54 0.47 1.96
O -0.94 4.45 0.42
F -3.58 -2.41 -2.82
H -0.27 4.74 2.89
H -1.74 -0.64 -3.10
O 1.26 -3.03 1.04
O 0.95 -2.27 -1.09
H 0.59 -0.02 3.70
N -0.12 2.35 0.65
C 0.80 -1.06 -1.75
O -1.51 -1.44 -4.92
O 0.85 1.26 -1.17
H 0.21 1.60 1.26
C -1.15 -1.41 -3.60
H -0.16 2.99 -1.30
S 0.63 -1.04 -3.46
C 1.05 -0.65 0.47
H 2.55 1.10 2.85
C -2.46 -2.78 -2.20
C -0.43 3.70 2.64
F -2.58 -4.05 -1.83
F -2.35 -2.03 -1.10
Cl -1.79 1.30 -1.15
H -1.38 3.38 3.07
C -0.52 3.57 1.14
H 1.14 -3.84 0.53
C 0.86 -0.06 -0.83
SMILES: CC(=O)N[C@H](Cl)Oc1c(S[C@@H](O)OC(F)(F)F)oc(O)c1N(C)C

35
C15H20
H 1.44 0.15 -0.89
C -0.42 -2.53 2.88
H -1.07 -0.07 -1.52
H -1.47 -4.21 3.72
H 1.89 1.16 0.47
H 0.04 -1.76 -0.40
C -0.55 -0.14 2.50
H -0.68 0.86 2.90
H 0.25 3.21 -2.91
H -1.42 2.94 -1.22
H 1.09 3.18 -0.69
C 1.61 0.49 -3.64
H -0.47 1.79 0.81
C -0.20 -2.69 1.51
C -0.15 -1.60 0.66
C -1.26 0.82 -0.92
H -1.91 2.00 -2.61
C -0.49 -3.71 3.80
H 0.27 -4.45 3.54
H 2.45 0.57 -2.97
H -0.05 -3.69 1.12
C 1.17 1.06 -0.35
C 0.50 1.21 -3.47
H 2.27 2.36 -1.69
C -1.17 2.06 -1.81
H -0.35 -3.42 4.83
H -2.26 0.72 -0.51
C -0.60 -1.23 3.36
C 1.27 2.27 -1.28
C 0.23 2.24 -2.40
C -0.32 -0.30 1.14
H -0.32 1.07 -4.17
H -0.77 -1.07 4.42
C -0.24 0.89 0.22
H 1.69 -0.21 -4.46
SMILES: C=C[C@@H]1CC[C@H](c2ccc(C)cc2)CC1